Tautomers (calculated, gas phase, 298.15 K, ±1.4 to 4 kJ/mol)

tautomer A,tautomer B,ΔH (A to B) (kJ/mol),ΔG (A to B) (kJ/mol)
Nc1ccccc1N=C(O)C1(C(F)(F)F)CCSC1,Nc1ccccc1NC(=O)C1(C(F)(F)F)CCSC1,-33.9,-36.4
N=C1CC=CN1C=O,Nc1cccn1C=O,-20.3,-19.3
Nc1ccc[nH]c1=NC(O)=Nc1cccc2cccnc12,Nc1cccnc1NC(=O)Nc1cccc2cccnc12,-76.4,-79.8
Nc1ccc[nH]c1=NC(=O)Nc1cccc2cccnc12,Nc1cccnc1NC(=O)Nc1cccc2cccnc12,-2.5,-4.2
Nc1cccnc1N=C(O)Nc1cccc2cccnc12,Nc1cccnc1NC(=O)Nc1cccc2cccnc12,-19.6,-22.0
Nc1cccnc1NC(O)=Nc1cccc2cccnc12,Nc1cccnc1NC(=O)Nc1cccc2cccnc12,-59.9,-62.9
Nc1cc[nH]c(=NO)n1,Nc1ccnc(NO)n1,-30.1,-28.9
Nc1ccnc(=NO)[nH]1,Nc1ccnc(NO)n1,-55.1,-53.8
N=c1cc[nH]c(NO)n1,Nc1ccnc(NO)n1,-73.5,-72.6
N=c1cc[nH]c(=NO)[nH]1,Nc1ccnc(NO)n1,-53.4,-50.1
N=c1ccnc2cc(B(O)O)[nH]cc1-2,Nc1ccnc2cc(B(O)O)ncc12,-94.4,-93.9
N=c1cc[nH]c2cc(B(O)O)ncc12,Nc1ccnc2cc(B(O)O)ncc12,-72.9,-71.5
N=C1CC=NN1B(O)O,Nc1ccnn1B(O)O,-52.8,-53.5
N=c1cc[nH]n1B(O)O,Nc1ccnn1B(O)O,-63.2,-64.3
N=c1cc[nH]nc1,Nc1ccnnc1,-35.1,-34.8
N=c1cc[nH]nc1Br,Nc1ccnnc1Br,-41.2,-41.0
N=C1C=CNNC1=Cc1nccs1,Nc1ccnnc1Cc1nccs1,-104.9,-104.0
N=C1CC=NN=C1C=C1NC=CS1,Nc1ccnnc1Cc1nccs1,-135.5,-134.5
N=C1CC=NN=C1Cc1nccs1,Nc1ccnnc1Cc1nccs1,-119.6,-117.0
N=c1cc[nH]nc1Cc1nccs1,Nc1ccnnc1Cc1nccs1,-51.2,-48.7
N=c1ccnn[nH]1,Nc1ccnnn1,-41.0,-41.4
N=c1cc[nH]nn1,Nc1ccnnn1,-52.3,-50.4
NC1C=COC1=S,Nc1ccoc1S,-36.5,-37.3
NC1=C([N+](=O)[O-])N=NC1,Nc1cn[nH]c1[N+](=O)[O-],-79.3,-77.9
N=C1CN=NC1=[N+]([O-])O,Nc1cn[nH]c1[N+](=O)[O-],-132.0,-133.6
NC1=CN=NC1[N+](=O)[O-],Nc1cn[nH]c1[N+](=O)[O-],-114.4,-112.6
Nc1c[nH]nc1[N+](=O)[O-],Nc1cn[nH]c1[N+](=O)[O-],-8.4,-8.0